# Geometry and vibrations, calculated (gas phase, Å, at the energy minimum)

## CC(C)[C@H](O)c1nc([C@H](N)N(C)C)cc([N+](=O)[O-])n1, C11H19N5O3

38
CC(C)[C@H](O)c1nc([C@H](N)N(C)C)cc([N+](=O)[O-])n1 C11H19N5O3
H -1.5785 -0.6502 -2.4675
O 1.0359 4.2534 1.3426
H 2.8865 -0.3822 -1.1703
H -4.0204 -0.7421 0.8443
C -2.0442 -1.9921 -0.4065
H -1.9486 2.5843 -0.5692
H -3.7370 0.4878 -2.7013
N -2.7698 -0.8000 -0.8095
H 3.9569 -2.4551 -0.3358
C -3.2980 -0.0953 0.3495
C 1.7458 -1.1601 1.9995
H 2.4498 -0.5583 2.5736
C 2.5500 -0.1201 -0.1617
C 0.0835 2.5053 0.1507
C -0.8754 0.7621 -1.0741
C 2.2925 -1.4283 0.6035
N 0.2717 0.0883 -0.9869
C -2.0263 0.0366 -1.7431
C -1.0295 2.0283 -0.4995
H 0.7908 -0.6318 1.9710
N -2.9505 0.9959 -2.3177
O -1.0375 4.4385 0.7213
H 4.3449 -1.6975 1.2099
H 3.1432 1.4790 0.7376
H 3.4032 -3.1925 1.1697
N 0.0309 3.8482 0.7961
C 1.2706 0.6633 -0.3108
H 1.5893 -2.0982 2.5307
H -1.6789 -2.5189 -1.2860
O 3.5489 0.6464 0.4651
H -1.1865 -1.7767 0.2450
H -2.5212 0.1653 1.0825
H -2.5119 1.5082 -3.0720
H 1.5464 -1.9783 0.0241
N 1.2268 1.8626 0.2661
H -3.8026 0.8124 0.0311
H -2.7275 -2.6449 0.1341
C 3.5769 -2.2432 0.6641

Harmonic vibrations (cm^-1): 22, 28, 30, 56, 71, 84, 113, 144, 155, 174, 217, 229, 237, 240, 258, 266, 271, 279, 293, 309, 322, 347, 368, 391, 403, 413, 442, 484, 527, 540, 558, 617, 656, 690, 743, 771, 793, 820, 827, 847, 903, 930, 931, 943, 958, 978, 997, 1012, 1038, 1055, 1070, 1113, 1127, 1141, 1143, 1177, 1181, 1192, 1212, 1236, 1274, 1284, 1319, 1324, 1334, 1349, 1361, 1380, 1383, 1397, 1408, 1410, 1422, 1442, 1452, 1470, 1471, 1489, 1492, 1502, 1507, 1510, 1510, 1519, 1524, 1590, 1612, 1641, 1658, 2959, 2972, 3017, 3022, 3030, 3037, 3045, 3080, 3089, 3101, 3110, 3120, 3126, 3129, 3148, 3260, 3504, 3596, 3736
Zero-point energy: 8.585 eV
Entropy at 298.15 K (vibrations below 60 cm^-1 counted as 60): 602.0 J/(mol K)
Rotational constants (GHz): 0.403, 0.324, 0.207

## OCc1ccc2cccc(Br)c2c1, C11H9BrO

22
OCc1ccc2cccc(Br)c2c1 C11H9BrO
C 2.9285 1.2554 -0.1205
C 1.5889 0.6305 0.1508
H 3.7244 0.6389 0.2957
C -0.9088 -0.5386 0.7173
H 1.0621 0.4407 -1.9018
H 1.8393 0.7221 2.2940
C -2.1587 -1.1400 0.9939
C -2.6157 -1.3035 -1.3684
H 2.3556 3.0819 0.2019
C 1.1795 0.4214 1.4915
C -2.9911 -1.5185 -0.0263
C -0.5078 -0.3206 -0.6288
H -0.3487 -0.3091 2.7860
C -1.4091 -0.7180 -1.6506
H -3.2735 -1.5976 -2.1723
H 3.0897 1.3288 -1.1990
C 0.7555 0.2731 -0.8783
C -0.0340 -0.1460 1.7635
O 3.0719 2.5218 0.5081
H -2.4443 -1.2991 2.0250
Br -0.9606 -0.4408 -3.4685
H -3.9431 -1.9828 0.1870

Harmonic vibrations (cm^-1): 43, 74, 128, 148, 180, 224, 270, 304, 334, 370, 415, 435, 486, 522, 544, 569, 660, 671, 740, 758, 798, 829, 847, 891, 908, 918, 981, 983, 992, 996, 1071, 1077, 1159, 1164, 1191, 1202, 1230, 1253, 1281, 1346, 1369, 1398, 1408, 1421, 1474, 1486, 1514, 1544, 1608, 1641, 1677, 3030, 3095, 3177, 3183, 3192, 3197, 3200, 3214, 3834
Zero-point energy: 4.628 eV
Entropy at 298.15 K (vibrations below 60 cm^-1 counted as 60): 442.5 J/(mol K)
Rotational constants (GHz): 0.826, 0.423, 0.284